**Bond strengths (calculated, isolated molecules, 298.15 K, ±1.8 kJ/mol)**

CC1CCOC1:

| bond | radicals formed | bond dissociation enthalpy (kJ/mol) |
| --- | --- | --- |
| C-C | [CH3] (methyl radical) + [CH]1CCOC1 | 367 |
| C-H | [CH2]C1CCOC1 + [H] (hydrogen atom) | 424 |
| C-H | C[C]1CCOC1 + [H] (hydrogen atom) | 402 |
| C-H | CC1[CH]COC1 + [H] (hydrogen atom) | 411 |
| C-H | CC1C[CH]OC1 + [H] (hydrogen atom) | 390 |
| C-H | CC1[CH]OCC1 + [H] (hydrogen atom) | 391 |

OCc1nccc(F)n1:

| bond | radicals formed | bond dissociation enthalpy (kJ/mol) |
| --- | --- | --- |
| C-O | [OH] (hydroxyl radical) + [CH2]c1nccc(F)n1 | 357 |
| C-C | [CH2]O + Fc1ccn[c]n1 | 422 |
| C-F | OCc1n[c]ccn1 + [F] (fluorine atom) | 528 |
| O-H | [O]Cc1nccc(F)n1 + [H] (hydrogen atom) | 458 |
| C-H | O[CH]c1nccc(F)n1 + [H] (hydrogen atom) | 333 |
| C-H | OCc1n[c]cc(F)n1 + [H] (hydrogen atom) | 455 |
| C-H | OCc1nc[c]c(F)n1 + [H] (hydrogen atom) | 490 |

OC1CC=CCC1:

| bond | radicals formed | bond dissociation enthalpy (kJ/mol) |
| --- | --- | --- |
| C-O | [OH] (hydroxyl radical) + [CH]1CC=CCC1 | 400 |
| O-H | [O]C1CC=CCC1 + [H] (hydrogen atom) | 442 |
| C-H | O[C]1CC=CCC1 + [H] (hydrogen atom) | 394 |
| C-H | OC1[CH]C=CCC1 + [H] (hydrogen atom) | 356 |
| C-H | OC1C[C]=CCC1 + [H] (hydrogen atom) | 457 |
| C-H | OC1CC=[C]CC1 + [H] (hydrogen atom) | 458 |
| C-H | OC1C[CH]C=CC1 + [H] (hydrogen atom) | 349 |
| C-H | OC1[CH]CC=CC1 + [H] (hydrogen atom) | 417 |